Computed positions (Å), relaxed positions (Å), forces (eV/Å, ±0.009) and work on the way back, half of force times distance (eV), distorted molecules. Atoms in the order of the SMILES, hydrogens last

**C=C/C=C(/C(=O)C1CC1)[N+](=O)[O-]**

atom x y z x0 y0 z0 Fx Fy Fz work
C1 0.160 0.708 4.141 0.160 0.708 4.141 -0.008 0.009 0.010 0.000
C2 0.301 -0.064 3.056 0.301 -0.064 3.056 0.016 -0.014 -0.016 0.000
C3 0.054 0.461 1.732 0.054 0.461 1.732 -0.003 -0.016 0.021 0.000
C4 0.182 -0.181 0.562 0.182 -0.181 0.562 0.002 -0.016 -0.001 0.000
C5 -0.095 0.488 -0.747 -0.095 0.488 -0.747 0.012 0.059 -0.014 0.000
O6 -0.244 1.695 -0.763 -0.244 1.695 -0.763 0.010 -0.045 0.024 0.000
C7 -0.240 -0.338 -1.964 -0.240 -0.338 -1.964 -0.045 0.060 0.017 0.000
C8 0.282 0.280 -3.248 0.282 0.280 -3.248 -0.049 0.066 0.018 0.000
C9 -1.182 0.203 -3.020 -1.182 0.203 -3.020 -1.189 2.226 0.633 0.000
N10 0.653 -1.563 0.527 0.653 -1.563 0.527 -0.009 -0.040 0.017 0.000
O11 0.066 -2.402 1.197 0.066 -2.402 1.197 0.010 0.032 -0.017 0.000
O12 1.625 -1.782 -0.184 1.625 -1.782 -0.184 -0.005 0.011 0.000 0.000
H13 -0.151 1.740 4.057 -0.151 1.740 4.057 -0.001 0.010 -0.007 0.000
H14 0.349 0.322 5.131 0.349 0.322 5.131 0.001 -0.005 0.007 0.000
H15 0.600 -1.098 3.157 0.600 -1.098 3.157 -0.004 0.004 -0.003 0.000
H16 -0.246 1.498 1.644 -0.246 1.498 1.644 -0.003 0.016 -0.002 0.000
H17 -0.158 -1.407 -1.865 -0.158 -1.407 -1.865 -0.008 -0.001 0.001 0.000
H18 0.749 1.246 -3.135 0.749 1.246 -3.135 0.008 -0.008 -0.001 0.000
H19 0.737 -0.397 -3.953 0.737 -0.397 -3.953 0.001 -0.007 -0.019 0.000
H20 -1.742 1.210 -2.735 -1.691 1.119 -2.760 1.321 -2.379 -0.665 0.150
H21 -1.753 -0.529 -3.567 -1.753 -0.529 -3.567 -0.058 0.040 -0.002 0.000

Sum of the work: 0.150 eV. Energy above the relaxed shape: 0.167 eV

**CC(=O)OC[C@@H](F)C(C)=O**

atom x y z x0 y0 z0 Fx Fy Fz work
C1 -0.333 1.663 -2.448 -0.333 1.663 -2.448 0.001 0.011 0.035 0.000
C2 -0.278 1.891 -0.968 -0.278 1.891 -0.968 0.003 0.018 -0.030 0.000
O3 -0.245 2.958 -0.416 -0.245 2.958 -0.416 0.001 -0.012 -0.006 0.000
O4 -0.269 0.718 -0.299 -0.269 0.718 -0.299 0.012 -0.003 -0.020 0.000
C5 -0.208 0.849 1.124 -0.208 0.849 1.124 -0.078 0.003 0.086 0.000
C6 -0.234 -0.546 1.691 -0.234 -0.546 1.691 0.169 0.576 0.464 0.000
F7 -1.471 -1.123 1.456 -1.471 -1.123 1.456 -0.008 0.062 0.045 0.000
C8 0.878 -1.398 1.087 0.878 -1.398 1.087 -1.016 1.859 1.388 0.000
C9 0.305 -2.441 0.278 0.483 -2.542 0.205 6.763 -3.394 -2.422 0.862
O10 2.022 -1.097 1.338 2.022 -1.097 1.338 -0.093 -0.560 -0.424 0.000
H11 -0.330 2.618 -2.959 -0.330 2.618 -2.959 -0.001 0.007 -0.006 0.000
H12 0.524 1.069 -2.758 0.524 1.069 -2.758 0.016 -0.006 -0.007 0.000
H13 -1.232 1.105 -2.698 -1.232 1.105 -2.698 -0.017 -0.007 -0.006 0.000
H14 -1.058 1.424 1.483 -1.058 1.424 1.483 0.008 0.019 -0.022 0.000
H15 0.715 1.346 1.415 0.715 1.346 1.415 0.007 0.000 -0.002 0.000
H16 -0.081 -0.499 2.771 -0.081 -0.499 2.771 -0.059 0.042 0.007 0.000
H17 1.376 -3.040 -0.158 1.376 -3.040 -0.158 -2.808 1.489 1.078 0.000
H18 -0.113 -2.162 -0.624 -0.113 -2.162 -0.624 -1.432 0.942 -1.353 0.000
H19 -0.148 -3.237 0.757 -0.148 -3.237 0.757 -1.470 -1.046 1.190 0.000

Sum of the work: 0.862 eV. Energy above the relaxed shape: 1.023 eV

**C=C(Br)CO/C=C/Oc1ccccc1**

atom x y z x0 y0 z0 Fx Fy Fz work
C1 1.026 -1.250 -2.489 1.215 -1.167 -2.595 10.152 -1.429 0.509 0.873
C2 0.242 -0.500 -3.088 0.170 -0.576 -3.157 -6.793 2.383 -2.580 0.243
Br3 0.520 1.136 -4.243 0.379 0.948 -4.262 -0.079 -1.771 1.297 0.160
C4 -1.301 -0.918 -3.010 -1.269 -1.000 -3.045 3.943 -1.101 0.852 0.093
O5 -1.475 -2.094 -2.211 -1.464 -2.046 -2.121 -0.702 0.614 0.620 0.039
C6 -1.723 -1.852 -0.922 -1.470 -1.701 -0.802 3.543 5.619 2.997 1.052
C7 -1.197 -0.578 -0.313 -1.253 -0.489 -0.294 -2.568 -1.084 -1.168 0.013
O8 -1.396 -0.353 1.103 -1.409 -0.301 1.061 -1.500 -1.825 -3.072 0.027
C9 -0.498 0.372 1.684 -0.397 0.375 1.695 7.683 0.936 -1.627 0.380
C10 -0.584 0.867 2.888 -0.692 0.865 2.964 -6.626 1.158 3.909 0.505
C11 0.305 1.638 3.716 0.281 1.550 3.675 -1.949 -1.696 -3.733 0.175
C12 1.425 1.936 3.008 1.546 1.752 3.126 6.454 0.184 4.664 0.649
C13 2.009 1.231 1.880 1.828 1.255 1.862 -1.687 1.120 -0.639 0.172
C14 1.121 0.555 1.150 0.862 0.558 1.138 -5.379 -2.955 -3.699 0.714
H15 1.088 -2.185 -1.908 1.054 -2.034 -1.972 -0.859 0.929 -0.479 0.100
H16 2.332 -0.831 -2.888 2.220 -0.803 -2.742 -3.589 -1.404 1.642 0.301
H17 -1.878 -0.097 -2.858 -1.890 -0.138 -2.790 -1.984 2.077 1.305 0.014
H18 -1.608 -1.387 -3.832 -1.602 -1.380 -4.009 -0.671 -0.717 -4.383 0.383
H19 -1.718 -2.659 -0.239 -1.696 -2.543 -0.165 -0.531 -1.043 0.178 -0.060
H20 -1.105 0.448 -0.878 -0.986 0.389 -0.866 0.025 -2.303 1.027 0.076
H21 -2.020 0.839 3.269 -1.681 0.704 3.370 4.230 -0.152 -0.704 0.692
H22 -0.179 1.868 4.639 0.051 1.931 4.660 0.963 0.830 0.605 0.143
H23 2.336 2.249 3.768 2.301 2.290 3.681 -2.184 0.240 -1.986 0.130
H24 2.964 1.361 1.351 2.808 1.399 1.430 -0.167 0.432 1.209 0.069
H25 1.228 0.135 -0.002 1.094 0.157 0.161 0.273 0.957 3.258 0.258

Sum of the work: 7.200 eV. Energy above the relaxed shape: 8.642 eV

**NC[C@@H](Cl)CCC(=O)O**

atom x y z x0 y0 z0 Fx Fy Fz work
N1 0.868 2.773 0.819 0.818 2.833 0.702 -1.600 1.324 -5.749 0.416
C2 0.123 2.222 -0.401 0.118 2.170 -0.383 1.039 -2.074 -0.082 0.051
C3 0.341 0.575 -0.593 0.344 0.668 -0.539 5.073 6.036 7.160 0.482
Cl4 2.113 0.366 -1.010 2.086 0.374 -0.911 -0.280 -0.113 0.246 0.016
C5 0.006 -0.104 0.684 -0.054 -0.133 0.687 -1.522 -1.343 -2.468 0.061
C6 0.108 -1.547 0.487 0.029 -1.638 0.500 -2.658 -3.647 -1.549 0.261
C7 -0.980 -2.153 -0.476 -1.010 -2.165 -0.450 -1.989 -0.276 -0.867 0.020
O8 -1.978 -1.639 -1.014 -1.880 -1.518 -0.974 2.753 -0.308 1.483 0.146
O9 -0.807 -3.513 -0.626 -0.869 -3.489 -0.653 -1.636 0.289 -1.672 0.077
H10 1.824 2.647 0.649 1.814 2.681 0.619 1.387 -0.399 0.428 -0.020
H11 0.494 2.451 1.627 0.531 2.469 1.600 -0.833 -1.325 2.711 -0.064
H12 -0.970 2.230 -0.238 -0.955 2.318 -0.246 0.490 0.699 -0.100 0.035
H13 0.415 2.612 -1.467 0.395 2.657 -1.316 -0.421 0.036 2.483 0.192
H14 -0.061 0.402 -1.418 -0.199 0.316 -1.413 -4.159 -2.463 -6.496 0.377
H15 0.579 -0.026 1.521 0.584 0.155 1.523 2.072 1.849 1.948 0.174
H16 -1.018 0.112 0.960 -1.081 0.143 0.936 -0.329 0.218 -0.027 0.014
H17 0.999 -2.078 0.201 1.010 -1.937 0.131 0.931 0.800 -0.469 0.078
H18 -0.117 -2.098 1.376 -0.111 -2.158 1.449 -0.397 -0.194 1.000 0.041
H19 -1.555 -3.795 -1.299 -1.571 -3.746 -1.264 2.078 0.890 2.019 0.041

Sum of the work: 2.397 eV. Energy above the relaxed shape: 2.421 eV

**C=C/C=C(\C(=O)C=O)[C@@H]1CO1**

atom x y z x0 y0 z0 Fx Fy Fz work
C1 0.450 3.255 -0.798 0.378 3.321 -0.735 -2.840 29.229 10.661 1.403
C2 0.506 2.189 -0.880 0.408 2.002 -0.979 0.545 -33.812 -2.237 3.245
C3 0.315 1.006 0.144 0.265 1.051 0.104 0.750 8.111 -3.795 0.240
C4 0.330 -0.236 0.109 0.281 -0.301 0.039 -0.347 -7.957 -3.179 0.378
C5 0.381 -1.092 -1.146 0.506 -1.029 -1.226 6.314 5.519 -5.751 0.799
O6 1.089 -0.439 -2.206 1.036 -0.565 -2.219 -3.935 -3.876 4.787 0.317
C7 0.076 -2.535 -1.370 0.019 -2.472 -1.369 -1.216 1.026 -0.662 0.067
O8 -0.630 -2.999 -0.498 -0.712 -3.027 -0.589 0.414 -1.501 -0.905 0.045
C9 0.161 -1.083 1.205 0.076 -1.096 1.285 -3.439 0.892 4.649 0.326
C10 -1.031 -1.062 2.178 -1.190 -1.075 2.016 -15.642 -6.740 -9.142 2.028
O11 -0.175 -0.427 2.533 -0.052 -0.345 2.490 15.669 11.796 5.812 1.322
H12 0.186 3.801 0.441 0.256 3.701 0.270 0.857 -1.463 -3.288 0.384
H13 0.599 4.003 -1.403 0.484 4.041 -1.533 0.503 3.518 -3.451 0.262
H14 0.560 1.669 -1.777 0.551 1.634 -1.983 0.812 -0.349 -2.177 0.227
H15 0.043 1.481 0.955 0.105 1.472 1.091 -0.828 1.738 4.895 0.299
H16 0.352 -2.948 -2.456 0.370 -2.940 -2.303 -0.371 0.459 2.358 0.179
H17 0.518 -1.937 1.591 0.688 -1.985 1.388 2.855 -2.952 -0.578 0.372
H18 -1.973 -0.588 1.703 -1.994 -0.460 1.632 0.812 -0.162 0.378 -0.032
H19 -1.347 -1.851 2.721 -1.472 -1.927 2.620 -0.915 -3.477 1.625 0.107

Sum of the work: 11.969 eV. Energy above the relaxed shape: 10.816 eV